Tautomeric equilibria, computed (isolated molecules, 298.15 K, machine-learned potential, ±1.5 kJ/mol)

tautomer A: tautomer B | ΔH (A to B) (kJ/mol) | ΔG (A to B) (kJ/mol)
- CC(C=[N+]([O-])O)CN: CC(CN)C[N+](=O)[O-] | -54 | -53